## Conformers (calculated, isolated molecules, atoms numbered as in the SMILES, hydrogens last, ±0.1 kcal/mol)

### O=S(=O)(N[C@]12CCOC[C@H]1C2)c1ccccc1

conformer: shape | ΔE (kcal/mol)
- 1: O1-S2-N4-C5 -161°; S2-N4-C5-C6 70°; O1-S2-C12-C13 -43° | 0.00
- 2: O1-S2-N4-C5 55°; S2-N4-C5-C6 85°; O1-S2-C12-C13 164° | 0.25
- 3: O1-S2-N4-C5 -169°; S2-N4-C5-C6 88°; O1-S2-C12-C13 -159° | 1.31
- 4: O1-S2-N4-C5 -64°; S2-N4-C5-C6 -89°; O1-S2-C12-C13 20° | 1.49

### O=S(=O)(N[C@@]12CN[C@@H]1NC2)c1ccco1

- 1: O1-S2-N4-C5 52°; S2-N4-C5-C6 83°; O1-S2-C11-C12 -6° | 0.00
- 2: O1-S2-N4-C5 -44°; S2-N4-C5-C6 -146°; O1-S2-C11-C12 -12° | 0.15
- 3: O1-S2-N4-C5 -168°; S2-N4-C5-C6 -56°; O1-S2-C11-C12 -137° | 0.67
- 4: O1-S2-N4-C5 164°; S2-N4-C5-C6 -172°; O1-S2-C11-C12 -19° | 0.73
- 5: O1-S2-N4-C5 5°; S2-N4-C5-C6 -160°; O1-S2-C11-C12 131° | 0.80

### O=S(=O)(N[C@]12CSC[C@@]1(/N=N/c1cnoc1)CCS2)c1cnsn1

- 1: O1-S2-N4-C5 36°; S2-N4-C5-C6 -81°; C8-C9-N10-N11 110°; N10-N11-C12-C13 -9°; O1-S2-C20-C21 12°; hydrogen bond N4-H···N10 2.08 Å | 0.00
- 2: O1-S2-N4-C5 -18°; S2-N4-C5-C6 -58°; C8-C9-N10-N11 91°; N10-N11-C12-C13 -3°; O1-S2-C20-C21 -159° | 1.00
- 3: O1-S2-N4-C5 -30°; S2-N4-C5-C6 -29°; C8-C9-N10-N11 100°; N10-N11-C12-C13 179°; O1-S2-C20-C21 -9° | 2.45
- 4: O1-S2-N4-C5 -23°; S2-N4-C5-C6 50°; C8-C9-N10-N11 71°; N10-N11-C12-C13 -165°; O1-S2-C20-C21 -41° | 3.34
- 5: O1-S2-N4-C5 176°; S2-N4-C5-C6 -132°; C8-C9-N10-N11 109°; N10-N11-C12-C13 -174°; O1-S2-C20-C21 105° | 3.37

### O=S(=O)(N[C@]12NCCC[C@@H]1CCCS2)[C@]12COC[C@H]1SC[C@@H]2O

- 1: O1-S2-N4-C5 -87°; S2-N4-C5-N6 -71°; O1-S2-C15-C16 -168°; C21-C22-O23-H47 -46°; N4 on C5 axial; S14 on C5 equatorial; C11 on C10 equatorial; N4 on C5 axial; N6 on C5 equatorial; C9 on C10 equatorial; hydrogen bond N4-H···O23 2.14 Å; hydrogen bond N6-H···O3 2.29 Å; hydrogen bond O23-H···O1 2.21 Å | 0.00
- 2: O1-S2-N4-C5 -87°; S2-N4-C5-N6 -74°; O1-S2-C15-C16 -53°; C21-C22-O23-H47 -158°; N4 on C5 axial; S14 on C5 equatorial; C11 on C10 equatorial; N4 on C5 axial; N6 on C5 equatorial; C9 on C10 equatorial; hydrogen bond N4-H···O17 2.20 Å; hydrogen bond N6-H···O3 2.28 Å; hydrogen bond O23-H···O3 1.89 Å | 3.42
- 3: O1-S2-N4-C5 -95°; S2-N4-C5-N6 -72°; O1-S2-C15-C16 -65°; C21-C22-O23-H47 -92°; N4 on C5 axial; S14 on C5 equatorial; C11 on C10 equatorial; N4 on C5 axial; N6 on C5 equatorial; C9 on C10 equatorial; hydrogen bond N6-H···O3 2.24 Å; hydrogen bond O23-H···O1 1.93 Å | 4.71
- 4: O1-S2-N4-C5 -54°; S2-N4-C5-N6 143°; O1-S2-C15-C16 60°; C21-C22-O23-H47 -38°; N4 on C5 axial; S14 on C5 equatorial; C11 on C10 equatorial; N4 on C5 axial; N6 on C5 equatorial; C9 on C10 equatorial; hydrogen bond N4-H···O23 1.94 Å | 6.02
- 5: O1-S2-N4-C5 -136°; S2-N4-C5-N6 -97°; O1-S2-C15-C16 54°; C21-C22-O23-H47 -44°; N4 on C5 axial; S14 on C5 equatorial; C11 on C10 equatorial; N4 on C5 axial; N6 on C5 equatorial; C9 on C10 equatorial; hydrogen bond N6-H···O23 2.12 Å | 7.05

### O=S(=O)(N[C@H]1[C@H](/C=C/c2ncco2)O[C@@H]1B(O)O)c1ncncn1

- 1: O1-S2-N4-C5 22°; S2-N4-C5-C6 171°; C5-C6-C7-C8 27°; C7-C8-C9-N10 179°; O14-C15-B16-O17 -164°; hydrogen bond O17-H···O1 2.00 Å; hydrogen bond O18-H···O14 2.28 Å | 0.00
- 2: O1-S2-N4-C5 52°; S2-N4-C5-C6 -163°; C5-C6-C7-C8 125°; C7-C8-C9-N10 3°; O14-C15-B16-O17 -1°; hydrogen bond O17-H···O14 2.22 Å; hydrogen bond O18-H···O1 1.99 Å | 0.37
- 3: O1-S2-N4-C5 -46°; S2-N4-C5-C6 74°; C5-C6-C7-C8 -105°; C7-C8-C9-N10 179°; O14-C15-B16-O17 -180°; hydrogen bond O18-H···O14 2.26 Å | 0.73
- 4: O1-S2-N4-C5 -178°; S2-N4-C5-C6 166°; C5-C6-C7-C8 124°; C7-C8-C9-N10 2°; O14-C15-B16-O17 132° | 6.60
- 5: O1-S2-N4-C5 -52°; S2-N4-C5-C6 56°; C5-C6-C7-C8 14°; C7-C8-C9-N10 -174°; O14-C15-B16-O17 -160° | 8.73

### O=S(=O)(N[C@H]1[C@H](/C=C\c2ncco2)O[C@@H]1B(O)O)c1ncncn1

- 1: O1-S2-N4-C5 179°; S2-N4-C5-C6 -175°; C5-C6-C7-C8 86°; C7-C8-C9-N10 -14°; O14-C15-B16-O17 4°; hydrogen bond N4-H···N10 1.98 Å; hydrogen bond O17-H···O14 2.23 Å; hydrogen bond O18-H···O3 1.96 Å | 0.00
- 2: O1-S2-N4-C5 -176°; S2-N4-C5-C6 153°; C5-C6-C7-C8 71°; C7-C8-C9-N10 -175°; O14-C15-B16-O17 -1°; hydrogen bond O17-H···O14 2.22 Å | 5.74
- 3: O1-S2-N4-C5 -44°; S2-N4-C5-C6 153°; C5-C6-C7-C8 68°; C7-C8-C9-N10 -174°; O14-C15-B16-O17 0°; hydrogen bond O17-H···O14 2.22 Å | 5.75
- 4: O1-S2-N4-C5 -158°; S2-N4-C5-C6 160°; C5-C6-C7-C8 90°; C7-C8-C9-N10 -14°; O14-C15-B16-O17 -69°; hydrogen bond N4-H···N10 1.99 Å | 8.29
- 5: O1-S2-N4-C5 176°; S2-N4-C5-C6 96°; C5-C6-C7-C8 137°; C7-C8-C9-N10 3°; O14-C15-B16-O17 148° | 11.50